# Computed bond strengths (gas phase, 298.15 K, from a machine-learned potential, ±1.8 kJ/mol)

## O=[N+]([O-])CC(O)Br

bond: radicals formed | bond dissociation enthalpy (kJ/mol)
C-C: [CH2][N+](=O)[O-] + O[CH]Br | 365
C-O: O=[N+]([O-])C[CH]Br + hydroxyl radical, [OH] | 405
C-Br: O=[N+]([O-])C[CH]O + bromine atom, [Br] | 275
C-H: O=[N+]([O-])[CH]C(O)Br + hydrogen atom, [H] | 405
C-H: O=[N+]([O-])C[C](O)Br + hydrogen atom, [H] | 402
O-H: [O]C(Br)C[N+](=O)[O-] + hydrogen atom, [H] | 456
C-N: O=[N+][O-] + [CH2]C(O)Br | 242

## OC(Br)CC1CO1

C-O: hydroxyl radical, [OH] + Br[CH]CC1CO1 | 412
C-Br: O[CH]CC1CO1 + bromine atom, [Br] | 285
C-C: O[CH]Br + [CH2]C1CO1 | 368
C-C: [CH2]C(O)Br + [CH]1CO1 | 402
O-H: [O]C(Br)CC1CO1 + hydrogen atom, [H] | 449
C-H: O[C](Br)CC1CO1 + hydrogen atom, [H] | 406
C-H: OC(Br)[CH]C1CO1 + hydrogen atom, [H] | 410
C-H: OC(Br)C[C]1CO1 + hydrogen atom, [H] | 437
C-H: OC(Br)CC1[CH]O1 + hydrogen atom, [H] | 437

## OCC(Br)Br

C-O: hydroxyl radical, [OH] + [CH2]C(Br)Br | 395
C-C: [CH2]O + Br[CH]Br | 363
C-Br: OC[CH]Br + bromine atom, [Br] | 282
O-H: [O]CC(Br)Br + hydrogen atom, [H] | 451
C-H: O[CH]C(Br)Br + hydrogen atom, [H] | 387
C-H: OC[C](Br)Br + hydrogen atom, [H] | 410

## OCCC(Br)CF

C-O: hydroxyl radical, [OH] + [CH2]CC(Br)CF | 397
C-C: [CH2]O + [CH2]C(Br)CF | 359
C-C: [CH2]CO + FC[CH]Br | 381
C-Br: OCC[CH]CF + bromine atom, [Br] | 292
C-C: OCC[CH]Br + [CH2]F | 382
C-F: [CH2]C(Br)CCO + fluorine atom, [F] | 460
O-H: [O]CCC(Br)CF + hydrogen atom, [H] | 441
C-H: O[CH]CC(Br)CF + hydrogen atom, [H] | 399
C-H: OC[CH]C(Br)CF + hydrogen atom, [H] | 413
C-H: OCC[C](Br)CF + hydrogen atom, [H] | 404
C-H: OCCC(Br)[CH]F + hydrogen atom, [H] | 410

## C#CC(C#N)CCN

C-C: [C]#C + N#C[CH]CCN | 478
C-C: C#C[CH]CCN + [C]#N | 444
C-C: C#C[CH]C#N + [CH2]CN | 314
C-C: C#CC([CH2])C#N + [CH2]N | 364
C-N: C#CC(C#N)C[CH2] + amino radical, [NH2] | 365
C-H: [C]#CC(C#N)CCN + hydrogen atom, [H] | 560
C-H: C#C[C](C#N)CCN + hydrogen atom, [H] | 347
C-H: C#CC(C#N)[CH]CN + hydrogen atom, [H] | 427
C-H: C#CC(C#N)C[CH]N + hydrogen atom, [H] | 390
N-H: C#CC(C#N)CC[NH] + hydrogen atom, [H] | 418

## C#CC(C)C#N

C-C: [C]#C + C[CH]C#N | 468
C-C: C#C[CH]C#N + methyl radical, [CH3] | 307
C-C: C#C[CH]C + [C]#N | 436
C-H: [C]#CC(C)C#N + hydrogen atom, [H] | 561
C-H: C#C[C](C)C#N + hydrogen atom, [H] | 342
C-H: C#CC([CH2])C#N + hydrogen atom, [H] | 437

## C=C(C)C(C#N)CC#N

C-C: C=[C]C(C#N)CC#N + methyl radical, [CH3] | 427
C-C: C=[C]C + N#C[CH]CC#N | 383
C-C: C=C(C)[CH]CC#N + [C]#N | 438
C-C: C=C(C)[CH]C#N + [CH2]C#N | 255
C-C: [CH2]C(C#N)C(=C)C + [C]#N | 500
C-H: [CH]=C(C)C(C#N)CC#N + hydrogen atom, [H] | 470
C-H: [CH2]C(=C)C(C#N)CC#N + hydrogen atom, [H] | 372
C-H: C=C(C)[C](C#N)CC#N + hydrogen atom, [H] | 341
C-H: C=C(C)C(C#N)[CH]C#N + hydrogen atom, [H] | 395

## C=C(C)C(C)C#N

C-C: C=[C]C(C)C#N + methyl radical, [CH3] | 422
C-C: C=[C]C + C[CH]C#N | 373
C-C: C=C(C)[CH]C#N + methyl radical, [CH3] | 294
C-C: C=C(C)[CH]C + [C]#N | 443
C-H: [CH]=C(C)C(C)C#N + hydrogen atom, [H] | 470
C-H: [CH2]C(=C)C(C)C#N + hydrogen atom, [H] | 371
C-H: C=C(C)[C](C)C#N + hydrogen atom, [H] | 333
C-H: [CH2]C(C#N)C(=C)C + hydrogen atom, [H] | 430